Isomers, calculated (isolated molecules, 298.15 K, ±0.3 kcal/mol):

**C17H14**

isomer	relative enthalpy (kcal/mol)
C#CC/C=C\c1cccc(-c2ccccc2)c1	1.3
C#CC/C=C/c1cccc(-c2ccccc2)c1	0.0

**C12H21N3O**

isomer	relative enthalpy (kcal/mol)
NC(=O)[C@H]1CNC[C@H]2[C@H](C1)[C@@H]1CCCN[C@H]12	24.0
NC(=O)[C@H]1CNC[C@H]2[C@@H](C1)[C@@H]1CCCN[C@H]12	7.4
NC(=O)[C@H]1CNC[C@H]2[C@H](C1)[C@H]1CCCN[C@@H]21	1.3
NC(=O)[C@H]1CNC[C@H]2[C@@H](C1)[C@@H]1CCCN[C@@H]12	0.0

**C9H13NO**

isomer	relative enthalpy (kcal/mol)
CC#C/C=C/[C@H](C=O)N(C)C	0.5
CC#C/C=C\[C@H](C=O)N(C)C	0.0